Conformers, calculated (isolated molecules, atoms numbered as in the SMILES, hydrogens last, ±0.1 kcal/mol)

CO[C@@]12SCCC[C@@H]1CNC[C@@H]2/N=N/C1CCOCC1

conformer	shape	energy above the lowest (kcal/mol)
1	C1-O2-C3-S4 64°; C11-C12-N13-N14 98°; N13-N14-C15-C16 -122°; O2 on C3 axial; C12 on C3 equatorial; C9 on C8 axial; O2 on C3 equatorial; S4 on C3 axial; C7 on C8 equatorial; N13 on C12 equatorial; N14 on C15 equatorial	0.00
2	C1-O2-C3-S4 56°; C11-C12-N13-N14 -36°; N13-N14-C15-C16 117°; O2 on C3 axial; C12 on C3 equatorial; C9 on C8 axial; O2 on C3 equatorial; S4 on C3 axial; C7 on C8 equatorial; N13 on C12 equatorial; N14 on C15 equatorial	1.21
3	C1-O2-C3-S4 -179°; C11-C12-N13-N14 128°; N13-N14-C15-C16 127°; O2 on C3 axial; C12 on C3 equatorial; C9 on C8 axial; O2 on C3 equatorial; S4 on C3 axial; C7 on C8 equatorial; N13 on C12 equatorial; N14 on C15 equatorial	2.09
4	C1-O2-C3-S4 -177°; C11-C12-N13-N14 130°; N13-N14-C15-C16 -69°; O2 on C3 axial; C12 on C3 equatorial; C9 on C8 axial; O2 on C3 equatorial; S4 on C3 axial; C7 on C8 equatorial; N13 on C12 equatorial; N14 on C15 equatorial	3.69
5	C1-O2-C3-S4 164°; C11-C12-N13-N14 -21°; N13-N14-C15-C16 110°; O2 on C3 axial; C12 on C3 equatorial; C9 on C8 axial; O2 on C3 equatorial; S4 on C3 axial; C7 on C8 equatorial; N13 on C12 equatorial; N14 on C15 equatorial	4.17

CO[C@@]12SCCC[C@@H]1CNC[C@H]2/N=N/C1CCOCC1

conformer	shape	energy above the lowest (kcal/mol)
1	C1-O2-C3-S4 59°; C11-C12-N13-N14 -121°; N13-N14-C15-C16 118°	0.00
2	C1-O2-C3-S4 65°; C11-C12-N13-N14 71°; N13-N14-C15-C16 120°	2.54
3	C1-O2-C3-S4 57°; C11-C12-N13-N14 -119°; N13-N14-C15-C16 -126°	4.50
4	C1-O2-C3-S4 39°; C11-C12-N13-N14 -9°; N13-N14-C15-C16 118°	4.52
5	C1-O2-C3-S4 -161°; C11-C12-N13-N14 -114°; N13-N14-C15-C16 122°	5.85

CO[C@@]12SCCC[C@H]1CNC[C@@H]2/N=N/C1CCOCC1

conformer	shape	energy above the lowest (kcal/mol)
1	C1-O2-C3-S4 63°; C11-C12-N13-N14 120°; N13-N14-C15-C16 124°	0.00
2	C1-O2-C3-S4 49°; C11-C12-N13-N14 117°; N13-N14-C15-C16 -105°	0.51
3	C1-O2-C3-S4 61°; C11-C12-N13-N14 116°; N13-N14-C15-C16 -109°	1.54
4	C1-O2-C3-S4 62°; C11-C12-N13-N14 -15°; N13-N14-C15-C16 103°	2.28
5	C1-O2-C3-S4 62°; C11-C12-N13-N14 112°; N13-N14-C15-C16 62°	3.07

CO[C@@]12SCNC[C@@]1(C(=O)Oc1ccncc1)C[C@@H](Cl)N[C@@H]2N

conformer	shape	energy above the lowest (kcal/mol)
1	C1-O2-C3-S4 65°; C7-C8-C9-O10 -92°; C8-C9-O11-C12 176°; C9-O11-C12-C13 130°; N21-C22-N23-H41 -77°; hydrogen bond N23-H···O10 2.24 Å	0.00
2	C1-O2-C3-S4 71°; C7-C8-C9-O10 -60°; C8-C9-O11-C12 -180°; C9-O11-C12-C13 -55°; N21-C22-N23-H41 -175°; O2 on C3 axial; C22 on C3 equatorial; C9 on C8 axial; C18 on C8 equatorial; O2 on C3 axial; S4 on C3 equatorial; C7 on C8 equatorial; C9 on C8 axial; Cl20 on C19 equatorial; N23 on C22 axial; hydrogen bond N6-H···O10 2.22 Å	1.41
3	C1-O2-C3-S4 66°; C7-C8-C9-O10 -39°; C8-C9-O11-C12 173°; C9-O11-C12-C13 145°; N21-C22-N23-H41 160°; hydrogen bond N6-H···O10 2.19 Å	5.80
4	C1-O2-C3-S4 54°; C7-C8-C9-O10 -134°; C8-C9-O11-C12 176°; C9-O11-C12-C13 -61°; N21-C22-N23-H41 57°; hydrogen bond N21-H···O10 2.27 Å	7.37